Bond lengths and angles (calculated, isolated molecules, atoms numbered as in the SMILES, hydrogens last):

**CC(=O)N[C@@]1(/C=C\c2sc(B(O)OC(=O)O)cc2C=O)CCNC1**

bond,length (Å)
C1-C2,1.510
C2=O3,1.224
C2-N4,1.353
N4-C5,1.459
C5-C6,1.507
C6=C7,1.341
C7-C8,1.466
C8:S9,1.707
S9:C10,1.721
C10-B11,1.540
B11-O12,1.340
B11-O13,1.410
O13-C14,1.329
C14=O15,1.208
C14-O16,1.327
C10:C17,1.375
C17:C18,1.417
C18-C19,1.467
C19=O20,1.213
C5-C21,1.549
C21-C22,1.532
C22-N23,1.463
N23-C24,1.454
C24-C5,1.576
C18:C8,1.390
C1-H25,1.085
C1-H26,1.090
C1-H27,1.089
N4-H28,1.005
C6-H29,1.084
C7-H30,1.082
O12-H31,0.969
O16-H32,0.964
C17-H33,1.081
C19-H34,1.104
C21-H35,1.088
C21-H36,1.090
C22-H37,1.088
C22-H38,1.093
N23-H39,1.015
C24-H40,1.086
C24-H41,1.092

angle,value (degrees)
C1-C2-O3,122.1
C1-C2-N4,114.8
O3-C2-N4,123.0
C2-N4-C5,124.5
N4-C5-C6,108.8
N4-C5-C21,111.8
N4-C5-C24,113.0
C6-C5-C21,110.4
C6-C5-C24,110.4
C21-C5-C24,102.4
C5-C6-C7,130.0
C6-C7-C8,128.1
C7-C8-S9,121.9
C7-C8-C18,127.6

**O=C[C@@H]1CCC[C@H](Cc2ccccc2)N1**

bond,length (Å)
O1=C2,1.206
C2-C3,1.505
C3-C4,1.540
C4-C5,1.524
C5-C6,1.525
C6-C7,1.528
C7-C8,1.533
C8-C9,1.505
C9:C10,1.397
C10:C11,1.391
C11:C12,1.390
C12:C13,1.391
C13:C14,1.390
C7-N15,1.459
N15-C3,1.445
C14:C9,1.396
C2-H16,1.105
C3-H17,1.097
C4-H18,1.092
C4-H19,1.094
C5-H20,1.090
C5-H21,1.094
C6-H22,1.093
C6-H23,1.094
C7-H24,1.097
C8-H25,1.090
C8-H26,1.092
C10-H27,1.083
C11-H28,1.081
C12-H29,1.081
C13-H30,1.081
C14-H31,1.083
N15-H32,1.014

angle,value (degrees)
O1-C2-C3,123.9
C2-C3-C4,107.6
C2-C3-N15,110.2
C4-C3-N15,114.2
C3-C4-C5,109.9
C4-C5-C6,110.2
C5-C6-C7,110.4
C6-C7-C8,113.2
C6-C7-N15,113.2
C8-C7-N15,109.4
C7-C8-C9,114.0
C8-C9-C10,120.7
C8-C9-C14,120.9
C10-C9-C14,118.4

**Fc1ccc(-c2ccnc(C(F)F)n2)cc1**

bond,length (Å)
F1-C2,1.340
C2:C3,1.384
C3:C4,1.387
C4:C5,1.398
C5-C6,1.476
C6:C7,1.399
C7:C8,1.381
C8:N9,1.338
N9:C10,1.328
C10-C11,1.509
C11-F12,1.353
C11-F13,1.355
C10:N14,1.327
C5:C15,1.396
C15:C16,1.388
C16:C2,1.383
N14:C6,1.337
C3-H17,1.079
C4-H18,1.080
C7-H19,1.079
C8-H20,1.082
C11-H21,1.087
C15-H22,1.080
C16-H23,1.079

angle,value (degrees)
F1-C2-C3,118.9
F1-C2-C16,118.7
C3-C2-C16,122.4
C2-C3-C4,118.6
C3-C4-C5,120.7
C4-C5-C6,119.4
C4-C5-C15,119.1
C6-C5-C15,121.5
C5-C6-C7,122.9
C5-C6-N14,117.0
C7-C6-N14,120.1
C6-C7-C8,117.7
C7-C8-N9,122.6
C8-N9-C10,114.8

**CC[C@@](O)(C#N)C(=O)OC**

bond,length (Å)
C1-C2,1.520
C2-C3,1.532
C3-O4,1.399
C3-C5,1.483
C5#N6,1.156
C3-C7,1.535
C7=O8,1.204
C7-O9,1.323
O9-C10,1.438
C1-H11,1.088
C1-H12,1.087
C1-H13,1.091
C2-H14,1.089
C2-H15,1.090
O4-H16,0.967
C10-H17,1.086
C10-H18,1.083
C10-H19,1.086

angle,value (degrees)
C1-C2-C3,112.0
C2-C3-O4,110.0
C2-C3-C5,109.4
C2-C3-C7,111.3
O4-C3-C5,110.1
O4-C3-C7,108.6
C5-C3-C7,107.5
C3-C5-N6,179.1
C3-C7-O8,121.9
C3-C7-O9,112.4
O8-C7-O9,125.7
C7-O9-C10,114.8

**CN(C)[C@@H]1N[C@@H](C(N)=O)C[C@H]1S(=O)(=O)c1ncn[nH]1**

bond,length (Å)
C1-N2,1.452
N2-C3,1.454
N2-C4,1.450
C4-N5,1.464
N5-C6,1.463
C6-C7,1.534
C7-N8,1.347
C7=O9,1.221
C6-C10,1.531
C10-C11,1.525
C11-S12,1.783
S12=O13,1.433
S12=O14,1.428
S12-C15,1.766
C15:N16,1.321
N16:C17,1.355
C17:N18,1.328
N18:N19,1.339
C11-C4,1.556
N19:C15,1.341
C1-H20,1.089
C1-H21,1.100
C1-H22,1.088
C3-H23,1.088
C3-H24,1.099
C3-H25,1.088
C4-H26,1.091
N5-H27,1.009
C6-H28,1.092
N8-H29,1.006
N8-H30,1.005
C10-H31,1.087
C10-H32,1.088
C11-H33,1.093
C17-H34,1.075
N19-H35,1.009

angle,value (degrees)
C1-N2-C3,110.8
C1-N2-C4,114.8
C3-N2-C4,111.6
N2-C4-N5,110.9
N2-C4-C11,115.1
N5-C4-C11,104.6
C4-N5-C6,112.0
N5-C6-C7,112.3
N5-C6-C10,106.8
C7-C6-C10,111.1
C6-C7-N8,114.3
C6-C7-O9,121.4
N8-C7-O9,124.3
C6-C10-C11,104.4